**Reaction enthalpies from bond strengths (computed, gas phase, 298.15 K, bond dissociation enthalpies in kcal/mol, ±0.5 kcal/mol)**

C=CC(OC#N)S(C)=O + [H][H] (hydrogen) → CS(=O)COC#N + C=C (ethylene); broken C-C in C=CC(OC#N)S(C)=O 102.4, H-H in [H][H] (hydrogen) 104.1; formed C-H in CS(=O)COC#N 99.5, C-H in C=C (ethylene) 110.5; ΔH 206.5 - 210.0 = -3.5 kcal/mol

CCc1cnn[nH]1 + OO (hydrogen peroxide) → Oc1cnn[nH]1 + CCO (ethanol); broken C-C in CCc1cnn[nH]1 111.7, O-O in OO (hydrogen peroxide) 50.1; formed C-O in Oc1cnn[nH]1 115.7, C-O in CCO (ethanol) 93.9; ΔH 161.8 - 209.6 = -47.8 kcal/mol